## Tautomers, calculated (isolated molecules, 298.15 K, from a machine-learned potential, ±0.4 kcal/mol)

tautomer A: tautomer B; ΔH (A to B) (kcal/mol); ΔG (A to B) (kcal/mol)
- NC(=O)n1cnnc1N: N=c1[nH]ncn1C(N)=O; -1.2; -1.3
- NC(=O)n1cnnc1N: N=C(O)n1cn[nH]c1=N; 12.7; 13.1
- NC(=O)n1cnnc1N: N=C(O)n1cnnc1N; 15.8; 15.8
- NC(=O)n1nccn1: N=C(O)n1nccn1; 15.1; 15.9